Distorted molecules: computed positions (Å), displacements from the relaxed shape (Å), forces (eV/Å, ±0.009) and work on the way back, half of force times distance (eV); atoms in the order of the SMILES, hydrogens last

**O=C(/C=C(\O)CCl)CBr**

atom  x (Å)  y (Å)  z (Å)  dx (Å)  dy (Å)  dz (Å)  Fx (eV/Å)  Fy (eV/Å)  Fz (eV/Å)  work (eV)
O1    -2.12  0.57   -0.47  -0.24   -0.14   0.16    0.47       1.92       0.86       0.12
C2    -1.20  -0.20  -0.47  -0.04   0.09    0.12    1.57       -4.77      -2.90      0.42
C3    0.27   -0.25  -0.05  0.12    0.03    -0.05   -1.65      4.59       1.77       0.07
C4    0.82   1.00   0.59   0.17    0.13    0.06    -12.28     -6.28      -7.10      1.66
O5    -0.08  1.97   0.55   -0.06   -0.04   -0.02   -0.49      2.13       -0.04      0.03
C6    2.01   0.95   1.12   0.00    0.01    -0.03   6.18       1.63       6.95       0.10
Cl7   3.13   1.88   0.17   0.02    0.00    0.06    1.11       0.54       -0.55      0.01
C8    -1.65  -1.67  -1.45  0.02    -0.10   -0.24   -18.62     10.41      18.70      2.95
Br9   -1.96  -3.05  0.22   -0.17   -0.08   0.09    0.46       1.08       -1.69      0.16
H10   0.65   -1.22  0.10   -0.10   -0.04   0.09    0.62       -0.74      -0.19      0.02
H11   -1.05  1.86   0.05   -0.17   0.02    -0.08   3.12       -0.97      1.46       0.33
H12   1.82   1.59   2.15   -0.13   0.14    0.04    1.04       -1.69      -1.96      0.23
H13   2.41   -0.09  1.34   -0.02   -0.04   0.07    -0.66      1.51       -0.42      0.04
H14   -1.03  -1.94  -1.86  -0.05   0.00    0.11    19.51      -9.29      -13.99     1.26
H15   -2.66  -1.49  -1.69  0.00    -0.07   -0.07   -0.38      -0.07      -0.90      -0.03

Sum of the work: 7.36 eV. Energy above the relaxed shape: 6.90 eV

**CC#C[C@H]1O[C@H]1S(C)(=O)=O**

atom  x (Å)  y (Å)  z (Å)  dx (Å)  dy (Å)  dz (Å)  Fx (eV/Å)  Fy (eV/Å)  Fz (eV/Å)  work (eV)
C1    0.53   -2.90  -1.10  0.00    0.07    0.07    -0.08      -3.72      -4.52      0.29
C2    0.34   -1.86  -0.27  -0.07   0.09    -0.15   -0.11      4.88       7.42       0.33
C3    0.32   -1.12  0.75   0.02    -0.02   0.03    0.61       -5.30      -7.26      0.05
C4    0.16   -0.20  1.68   0.02    -0.07   -0.09   -2.08      4.11       8.81       0.56
O5    0.90   1.00   1.79   -0.05   -0.07   0.08    -0.05      1.06       -1.64      0.10
C6    -0.54  1.23   1.52   -0.09   0.04    -0.05   3.91       -3.25      -0.71      0.22
S7    -1.00  1.71   -0.14  0.07    -0.08   -0.13   -2.45      7.84       6.70       0.83
C8    0.27   1.57   -1.15  -0.03   -0.08   -0.05   4.72       -0.37      1.11       0.08
O9    -1.34  3.21   0.19   0.00    0.02    -0.01   1.32       -4.82      -2.06      0.04
O10   -2.01  0.83   -0.48  0.11    -0.09   -0.05   -2.93      -2.29      -1.75      0.01
H11   0.45   -2.45  -2.10  -0.04   0.06    0.05    -0.01      -0.56      -0.27      0.02
H12   1.48   -3.44  -1.11  0.01    0.07    -0.04   -0.11      0.46       0.53       0.00
H13   -0.27  -3.67  -1.06  0.02    0.01    0.04    0.42       0.64       0.13       -0.01
H14   0.13   -0.59  2.90   0.07    -0.05   0.13    -0.48      0.56       -3.60      0.26
H15   -0.94  1.78   2.31   0.05    0.09    -0.07   -1.22      0.47       0.76       0.04
H16   1.13   2.21   -0.68  0.01    -0.04   0.05    -1.31      -1.61      -0.92      0.00
H17   -0.06  2.10   -1.97  0.01    0.06    0.08    -0.44      0.53       -2.24      0.08
H18   0.45   0.46   -1.21  -0.13   -0.14   -0.01   0.27       1.38       -0.50      0.11

Sum of the work: 3.02 eV. Energy above the relaxed shape: 3.16 eV